Computed geometry (isolated molecules, Å, at the energy minimum)

16
C5H7NO3
H -1.6357 -2.8332 -0.7833
C -0.6583 -0.9273 -0.2615
H 1.8567 -0.4033 -0.4282
H -0.1706 -1.3406 0.6127
O 0.5239 2.0777 2.0876
H -1.6472 -1.5704 -2.1201
H 0.6522 1.8455 3.0160
C 0.9237 1.0190 1.3671
H -0.5437 0.6447 -1.7437
C -1.5091 -1.7980 -1.0706
N 1.4422 0.3312 -0.9993
O -2.0829 -0.8470 -0.1703
H 0.7333 2.2880 -0.3904
O 1.3641 0.0095 1.8594
C 0.7605 1.2525 -0.0874
C -0.0091 0.2518 -0.8881

Structure: O=C(O)[C@H]1N[C@H]1[C@@H]1CO1

15
C6H7NO
C -1.3345 -1.0080 -0.6846
C 0.9381 0.8557 1.7338
C 0.0918 0.2835 -2.2089
C -0.1964 -0.0245 1.4598
H 2.7262 2.2000 2.0958
H -0.2210 -0.8291 2.1966
H 1.0279 0.8475 -2.1007
H -1.2568 -1.8202 -1.3944
N -0.6171 0.2085 -1.0139
H -2.3045 -0.8622 -0.2313
H -1.1277 0.5356 1.5481
H 0.7868 -1.1808 -0.1352
O -0.2914 -0.1607 -3.2613
C 1.8916 1.5676 1.9211
C -0.1132 -0.6130 0.0749

Structure: C#CC[C@H]1CN1C=O

13
C5H6BrN
C -0.0432 2.0654 -0.3867
H -0.8646 2.5110 -0.9375
C -0.2943 0.6458 -0.0404
H 1.1655 -2.0888 0.7842
H 1.5609 -0.0599 -0.7057
N -1.9615 -2.2971 1.0096
H -1.2489 0.4091 0.4150
C -0.9067 -2.0773 0.5918
C 0.4178 -1.7689 0.0565
H 0.5746 -2.3744 -0.8374
Br 0.1086 3.1438 1.2399
C 0.6033 -0.3117 -0.2648
H 0.8887 2.2030 -0.9244

Structure: N#CC/C=C/CBr

13
C5H6BrN
H 0.9882 -1.0968 1.6969
C 0.5960 0.6174 0.4908
H -1.0334 -0.6661 -1.2785
H 0.8427 1.7756 -1.2177
H 1.1374 1.3355 1.0923
C 0.4109 0.8730 -0.8056
C 0.1356 -0.6197 1.2119
C -0.3377 0.0130 -1.7565
H -0.8598 0.5977 -2.5052
Br 0.8943 -1.1242 -2.7719
H -0.2924 -1.3536 0.5327
N -1.6297 -0.0449 3.0625
C -0.8521 -0.3069 2.2485

Structure: N#CC/C=C\CBr

38
C12H17BrN4O3S
N 1.2970 0.4297 3.1533
C 1.6281 0.0809 0.9123
H -2.0620 0.1595 0.6618
H 3.5077 0.6298 0.0237
C 2.9164 0.5940 0.9266
H -3.1083 -3.3957 -0.9897
O -2.5785 -0.8166 -3.3850
N 0.8376 0.0019 1.9868
C 5.1021 2.0167 3.4507
N -4.0513 1.6838 -2.3677
O 4.6328 1.5559 2.1890
C -0.4118 -0.8112 -0.3749
C -0.8544 -1.4138 -1.7147
H -3.1974 2.1239 -0.6257
H -0.8006 1.2980 0.2128
H -3.0025 -1.2469 -1.4831
H -1.9556 -3.1771 0.3541
C 2.5268 0.9364 3.2388
C -2.1993 -0.7583 -2.0412
S -0.8269 -3.2132 -1.7924
H -1.9068 -0.3466 -3.8924
H -0.1331 -1.1190 -2.4796
C -1.3342 0.4083 -0.1111
Br -0.8102 1.6941 -2.6544
H -2.0594 -4.7248 -0.4870
O 1.7746 -0.5444 -1.3482
C -2.1187 -3.6466 -0.6150
N -3.2932 1.3199 -1.2281
C 3.3915 1.0475 2.1424
H 4.4786 2.8287 3.8245
C 1.0573 -0.4387 -0.3799
H -0.5390 -1.5171 0.4449
H -4.4472 0.8345 -2.7478
C -2.0905 0.6358 -1.4081
H 5.1275 1.2042 4.1766
H -3.4149 2.0473 -3.0759
H 2.8102 1.2592 4.2292
H 6.1076 2.3800 3.2744

Structure: COc1cnnc(C(=O)[C@H]2C[C@](Br)(NN)[C@@H](O)[C@@H]2SC)c1

36
C12H17N3O4
H 1.3573 -0.3703 -2.1504
H -2.8364 2.1826 1.2346
H 0.0498 -4.8141 -1.0720
H 0.1911 -0.0654 1.4826
H 0.5255 -2.5733 -2.5839
N 1.1187 -2.1647 0.5845
H 0.5227 2.8720 4.1294
C -2.0918 1.4397 0.9519
O 0.5394 2.7690 3.1696
H 0.6761 -3.9950 1.4748
C 0.7158 -3.4337 0.5574
H 0.5172 1.5493 -1.0846
O -1.4452 1.8477 3.6489
O -0.6481 0.7685 -3.1665
C -0.6149 2.1534 2.8342
H 3.5179 -0.6464 -1.1246
C 0.3578 0.8680 0.9417
N -1.2142 -0.0326 -2.4349
C 0.3159 0.6073 -0.5663
O -1.9049 -0.9627 -2.8199
H -0.4636 2.8477 0.8528
H -2.3331 0.5279 1.5014
H 1.3453 1.2301 1.2206
H 2.8993 -0.2075 0.4658
C -2.1518 1.1833 -0.5469
C 2.7892 -0.0312 -0.6008
C 0.6340 -2.7414 -1.5265
H 2.9999 1.0164 -0.8139
H -1.9675 2.1093 -1.0968
C 0.3971 -3.8513 -0.7456
C 1.3848 -0.3866 -1.0601
C -0.6989 1.9017 1.3510
N 1.0637 -1.7606 -0.6991
H -1.3217 -0.8130 -0.5249
H -3.1347 0.8119 -0.8359
C -1.0915 0.1643 -0.9477

Structure: C[C@H]([C@@H]1C[C@H](C(=O)O)CC[C@H]1[N+](=O)[O-])n1cccn1